# Enthalpies of isomers, computed (gas phase, 298.15 K, from a machine-learned potential, ±0.3 kcal/mol)

## C4H9FO2

isomer	enthalpy above the lowest of these (kcal/mol)
C[C@@H](O)[C@H](O)CF	0.0
C[C@@H](O)[C@@H](O)CF	0.1

## C21H42N2O

isomer	enthalpy above the lowest of these (kcal/mol)
CC(C)[C@@H]1CCCC[C@@H](N(C)C)[C@H]1[C@H](CO)CCC1CCNCC1	0.0
CC(C)[C@@H]1CCCC[C@@H](N(C)C)[C@@H]1[C@@H](CO)CCC1CCNCC1	1.1
CC(C)[C@@H]1CCCC[C@@H](N(C)C)[C@@H]1[C@H](CO)CCC1CCNCC1	4.1
CC(C)[C@@H]1CCCC[C@H](N(C)C)[C@@H]1[C@@H](CO)CCC1CCNCC1	9.2

## C16H15BrN2O2

isomer	enthalpy above the lowest of these (kcal/mol)
COC(=O)[C@@H]1CC[C@@H](C#N)C[C@@H]1C#Cc1cc(Br)ccn1	0.0
COC(=O)[C@@H]1CC[C@H](C#N)C[C@H]1C#Cc1cc(Br)ccn1	0.4
COC(=O)[C@@H]1CC[C@H](C#N)C[C@@H]1C#Cc1cc(Br)ccn1	0.5
COC(=O)[C@@H]1CC[C@@H](C#N)C[C@H]1C#Cc1cc(Br)ccn1	1.0

## C9H17NS

isomer	enthalpy above the lowest of these (kcal/mol)
C1CC[C@H]2CNCSC[C@H]2C1	0.0
C1CC[C@@H]2CSCNC[C@H]2C1	0.5